## Calculated addition of water to the C≡N bond with O by substituent (gas phase, 298.15 K, machine-learned potential, ±0.03 eV)

substituent,molecule,product,reaction enthalpy (eV)
nitro,CCCC(C#N)[N+](=O)[O-],CCCC(C(N)=O)[N+](=O)[O-],-1.032
formyl,CCCC(C#N)C=O,CCCC(C=O)C(N)=O,-0.863
4-fluorophenyl,CCCC(C#N)c1ccc(F)cc1,CCCC(C(N)=O)c1ccc(F)cc1,-0.785
methyl,CCCC(C)C#N,CCCC(C)C(N)=O,-0.723
cyclobutyl,CCCC(C#N)C1CCC1,CCCC(C(N)=O)C1CCC1,-0.722
H,CCCCC#N,CCCCC(N)=O,-0.718